Bonds broken and formed, computed (isolated molecules, 298.15 K, bond dissociation enthalpies in kJ/mol, ±1.8 kJ/mol)

CC(=O)NC=CP + [H][H] → NC=CP + CC=O: ΔH 37.4 kJ/mol
  broken: N-C in CC(=O)NC=CP 340.2, H-H in [H][H] 435.4
  formed: N-H in NC=CP 365.3, C-H in CC=O 372.9